## Conformers, calculated (gas phase, atoms numbered as in the SMILES, hydrogens last, machine-learned potential, ±0.4 kJ/mol)

### O=C(O)[C@@H](Sc1nncs1)[C@@H]1CC[C@@H]2NCNC[C@]2(/C=N\O)N1

conformer  shape                                                                                                                                                                                                                                                                        relative energy (kJ/mol)
1          O1-C2-O3-H24 -2°; O1-C2-C4-S5 145°; C2-C4-S5-C6 -73°; C4-S5-C6-N7 7°; C2-C4-C11-C12 51°; C4 on C11 equatorial; N15 on C14 axial; C18 on C19 equatorial; C20 on C19 axial; C13 on C14 equatorial; C20 on C19 equatorial; N23 on C19 axial                                     0.00
2          O1-C2-O3-H24 3°; O1-C2-C4-S5 -90°; C2-C4-S5-C6 -86°; C4-S5-C6-N7 161°; C2-C4-C11-C12 60°; C4 on C11 equatorial; N15 on C14 axial; C18 on C19 equatorial; C20 on C19 axial; C13 on C14 equatorial; C20 on C19 equatorial; N23 on C19 axial; hydrogen bond N23-H···O1 2.20 Å   4.69
3          O1-C2-O3-H24 3°; O1-C2-C4-S5 118°; C2-C4-S5-C6 -137°; C4-S5-C6-N7 -1°; C2-C4-C11-C12 173°; C4 on C11 equatorial; N15 on C14 axial; C18 on C19 equatorial; C20 on C19 axial; C13 on C14 equatorial; C20 on C19 equatorial; N23 on C19 axial                                   8.57
4          O1-C2-O3-H24 163°; O1-C2-C4-S5 115°; C2-C4-S5-C6 -162°; C4-S5-C6-N7 2°; C2-C4-C11-C12 90°; C4 on C11 equatorial; N15 on C14 axial; C18 on C19 equatorial; C20 on C19 axial; C13 on C14 equatorial; C20 on C19 equatorial; N23 on C19 axial; hydrogen bond O3-H···N23 1.88 Å  11.72
5          O1-C2-O3-H24 -1°; O1-C2-C4-S5 176°; C2-C4-S5-C6 -76°; C4-S5-C6-N7 177°; C2-C4-C11-C12 -68°; C4 on C11 equatorial; N15 on C14 axial; C18 on C19 equatorial; C20 on C19 axial; C13 on C14 equatorial; C20 on C19 equatorial; N23 on C19 axial                                  12.38

### O=C(O)[C@@H](Sc1nncs1)[C@@H]1CC[C@H]2NCNC[C@@]2(/C=N\O)N1

conformer  shape                                                                                                                                                                                                                                                                                                       relative energy (kJ/mol)
1          O1-C2-O3-H24 179°; O1-C2-C4-S5 79°; C2-C4-S5-C6 42°; C4-S5-C6-N7 85°; C2-C4-C11-C12 63°; C4 on C11 equatorial; N15 on C14 equatorial; C18 on C19 axial; C20 on C19 equatorial; C13 on C14 axial; C20 on C19 axial; N23 on C19 equatorial; hydrogen bond O3-H···N23 1.75 Å; hydrogen bond N23-H···N7 2.14 Å  0.00
2          O1-C2-O3-H24 1°; O1-C2-C4-S5 -93°; C2-C4-S5-C6 68°; C4-S5-C6-N7 80°; C2-C4-C11-C12 177°; C4 on C11 equatorial; N15 on C14 equatorial; C18 on C19 axial; C20 on C19 equatorial; C13 on C14 axial; C20 on C19 axial; N23 on C19 equatorial; hydrogen bond N23-H···O22 2.17 Å                                  11.12
3          O1-C2-O3-H24 -4°; O1-C2-C4-S5 163°; C2-C4-S5-C6 -58°; C4-S5-C6-N7 -6°; C2-C4-C11-C12 -60°; C4 on C11 equatorial; N15 on C14 equatorial; C18 on C19 axial; C20 on C19 equatorial; C13 on C14 axial; C20 on C19 axial; N23 on C19 equatorial; hydrogen bond N23-H···O22 2.16 Å                                14.93
4          O1-C2-O3-H24 178°; O1-C2-C4-S5 97°; C2-C4-S5-C6 -69°; C4-S5-C6-N7 -73°; C2-C4-C11-C12 60°; hydrogen bond O3-H···O22 2.30 Å; hydrogen bond O3-H···N23 1.82 Å                                                                                                                                                 20.39
5          O1-C2-O3-H24 5°; O1-C2-C4-S5 -35°; C2-C4-S5-C6 -58°; C4-S5-C6-N7 -2°; C2-C4-C11-C12 -172°; C4 on C11 equatorial; N15 on C14 equatorial; C18 on C19 axial; C20 on C19 equatorial; C13 on C14 axial; C20 on C19 axial; N23 on C19 equatorial; hydrogen bond O22-H···N23 1.83 Å                                21.32

### O=C(O)[C@@]1(Br)C[C@@H]([N+](=O)[O-])NO1

conformer  shape                                                                                  relative energy (kJ/mol)
1          O1-C2-O3-H13 0°; O1-C2-C4-Br5 -103°; C6-C7-N8-O9 134°                                  0.00
2          O1-C2-O3-H13 0°; O1-C2-C4-Br5 -100°; C6-C7-N8-O9 -133°                                 3.29
3          O1-C2-O3-H13 -3°; O1-C2-C4-Br5 99°; C6-C7-N8-O9 137°                                   4.42
4          O1-C2-O3-H13 180°; O1-C2-C4-Br5 -21°; C6-C7-N8-O9 49°; hydrogen bond O3-H···O9 2.20 Å  8.70

### O=C(O)[C@@]1(Br)C[C@H]([N+](=O)[O-])NO1

conformer  shape                                                                                                                      relative energy (kJ/mol)
1          O1-C2-O3-H13 1°; O1-C2-C4-Br5 -106°; C6-C7-N8-O9 55°; hydrogen bond N11-H···O10 2.09 Å                                     0.00
2          O1-C2-O3-H13 -3°; O1-C2-C4-Br5 96°; C6-C7-N8-O9 55°; hydrogen bond N11-H···O10 2.10 Å                                      4.87
3          O1-C2-O3-H13 -174°; O1-C2-C4-Br5 -89°; C6-C7-N8-O9 -135°; hydrogen bond O3-H···O12 2.05 Å                                  5.38
4          O1-C2-O3-H13 -175°; O1-C2-C4-Br5 -92°; C6-C7-N8-O9 55°; hydrogen bond O3-H···O12 2.12 Å; hydrogen bond N11-H···O10 2.07 Å  5.42
5          O1-C2-O3-H13 179°; O1-C2-C4-Br5 -170°; C6-C7-N8-O9 -32°                                                                    19.48

### O=C(O)[C@@]1(Br)CCOC[C@@H]1/N=C/[C@H]1CC[C@@H](CO)[C@@H](O[C@H]2CO2)C1

conformer  shape                                                                                                                                                                                                                                                                relative energy (kJ/mol)
1          O1-C2-O3-H25 -2°; O1-C2-C4-Br5 124°; C9-C10-N11-C12 118°; N11-C12-C13-C14 -5°; C15-C16-C17-O18 -161°; C2 on C4 equatorial; Br5 on C4 axial; N11 on C10 equatorial; C12 on C13 equatorial; C17 on C16 axial; O20 on C19 equatorial; hydrogen bond O18-H···O20 2.01 Å  0.00
2          O1-C2-O3-H25 -1°; O1-C2-C4-Br5 121°; C9-C10-N11-C12 122°; N11-C12-C13-C14 132°; C15-C16-C17-O18 68°; C2 on C4 equatorial; Br5 on C4 axial; N11 on C10 equatorial; C12 on C13 equatorial; C17 on C16 axial; O20 on C19 equatorial; hydrogen bond O18-H···O23 1.97 Å   9.46
3          O1-C2-O3-H25 -2°; O1-C2-C4-Br5 127°; C9-C10-N11-C12 124°; N11-C12-C13-C14 -117°; C15-C16-C17-O18 76°; C2 on C4 equatorial; Br5 on C4 axial; N11 on C10 equatorial; C12 on C13 equatorial; C17 on C16 axial; O20 on C19 equatorial                                    12.02
4          O1-C2-O3-H25 -1°; O1-C2-C4-Br5 124°; C9-C10-N11-C12 118°; N11-C12-C13-C14 -5°; C15-C16-C17-O18 62°; C2 on C4 equatorial; Br5 on C4 axial; N11 on C10 equatorial; C12 on C13 equatorial; C17 on C16 axial; O20 on C19 equatorial                                      18.45
5          O1-C2-O3-H25 -1°; O1-C2-C4-Br5 -12°; C9-C10-N11-C12 122°; N11-C12-C13-C14 119°; C15-C16-C17-O18 -143°; C2 on C4 equatorial; Br5 on C4 axial; N11 on C10 equatorial; C12 on C13 equatorial; C17 on C16 axial; O20 on C19 equatorial                                   20.20

### O=C(O)[C@@]1(Br)CCOC[C@@H]1/N=C/[C@H]1CC[C@H](CO)[C@H](O[C@H]2CO2)C1

conformer  shape                                                                                                                                                                                                                                                                                                   relative energy (kJ/mol)
1          O1-C2-O3-H25 -176°; O1-C2-C4-Br5 -99°; C9-C10-N11-C12 4°; N11-C12-C13-C14 -120°; C15-C16-C17-O18 -177°; C2 on C4 equatorial; Br5 on C4 axial; N11 on C10 equatorial; C12 on C13 equatorial; C17 on C16 equatorial; O20 on C19 axial; hydrogen bond O3-H···N11 1.72 Å; hydrogen bond O18-H···O23 2.02 Å  0.00
2          O1-C2-O3-H25 -1°; O1-C2-C4-Br5 1°; C9-C10-N11-C12 128°; N11-C12-C13-C14 129°; C15-C16-C17-O18 -177°; C2 on C4 equatorial; Br5 on C4 axial; N11 on C10 equatorial; C12 on C13 equatorial; C17 on C16 equatorial; O20 on C19 axial; hydrogen bond O18-H···O23 2.03 Å                                      16.48
3          O1-C2-O3-H25 -175°; O1-C2-C4-Br5 -111°; C9-C10-N11-C12 60°; N11-C12-C13-C14 -124°; C15-C16-C17-O18 65°; C2 on C4 equatorial; Br5 on C4 axial; N11 on C10 equatorial; C12 on C13 equatorial; C17 on C16 equatorial; O20 on C19 axial; hydrogen bond O3-H···N11 1.81 Å                                    18.45
4          O1-C2-O3-H25 -1°; O1-C2-C4-Br5 121°; C9-C10-N11-C12 119°; N11-C12-C13-C14 126°; C15-C16-C17-O18 -175°; C2 on C4 equatorial; Br5 on C4 axial; N11 on C10 equatorial; C12 on C13 equatorial; C17 on C16 equatorial; O20 on C19 axial                                                                      27.05
5          O1-C2-O3-H25 -1°; O1-C2-C4-Br5 122°; C9-C10-N11-C12 122°; N11-C12-C13-C14 132°; C15-C16-C17-O18 177°; C2 on C4 equatorial; Br5 on C4 axial; N11 on C10 equatorial; C12 on C13 equatorial; C17 on C16 equatorial; O20 on C19 axial                                                                       29.18